**Electron affinities of radicals, calculated (isolated molecules, 298.15 K, from a machine-learned potential, ±0.5 kcal/mol)**

radical: anion, electron affinity (kcal/mol)
O=C(O)C1CC[N]CC1: O=C(O)C1CC[N-]CC1, 25.5
[NH]C1CCCC(O)C1: [NH-]C1CCCC(O)C1, 36.5
O=C(O)[C]1CCNCC1: O=C(O)[C-]1CCNCC1, 37.4
CCCC(=O)O[CH]C=O: CCCC(=O)O[CH-]C=O, 46.0
CC[CH]C(=O)OCC=O: CC[CH-]C(=O)OCC=O, 46.7
NC1CCCC([O])C1: NC1CCCC([O-])C1, 50.4
FC(F)COC[S]: FC(F)COC[S-], 58.9
[O]C(=O)C1CCNCC1: O=C([O-])C1CCNCC1, 79.3